**Bond lengths and angles (calculated, isolated molecules, atoms numbered as in the SMILES, hydrogens last)**

**CP(C)[C@H](OC(=O)c1nn[nH]n1)[C@H](CO)NO**

{"bond": "C1-P2", "length_angstrom": 1.837}
{"bond": "P2-C3", "length_angstrom": 1.835}
{"bond": "P2-C4", "length_angstrom": 1.857}
{"bond": "C4-O5", "length_angstrom": 1.453}
{"bond": "O5-C6", "length_angstrom": 1.323}
{"bond": "C6=O7", "length_angstrom": 1.206}
{"bond": "C6-C8", "length_angstrom": 1.484}
{"bond": "C8:N9", "length_angstrom": 1.355}
{"bond": "N9:N10", "length_angstrom": 1.304}
{"bond": "N10:N11", "length_angstrom": 1.324}
{"bond": "N11:N12", "length_angstrom": 1.315}
{"bond": "C4-C13", "length_angstrom": 1.523}
{"bond": "C13-C14", "length_angstrom": 1.530}
{"bond": "C14-O15", "length_angstrom": 1.412}
{"bond": "C13-N16", "length_angstrom": 1.461}
{"bond": "N16-O17", "length_angstrom": 1.439}
{"bond": "N12:C8", "length_angstrom": 1.327}

{"angle": "C1-P2-C3", "value_degrees": 98.8}
{"angle": "C1-P2-C4", "value_degrees": 97.5}
{"angle": "C3-P2-C4", "value_degrees": 102.2}
{"angle": "P2-C4-O5", "value_degrees": 109.5}
{"angle": "P2-C4-C13", "value_degrees": 113.5}
{"angle": "O5-C4-C13", "value_degrees": 110.7}
{"angle": "C4-O5-C6", "value_degrees": 118.2}
{"angle": "O5-C6-O7", "value_degrees": 126.8}
{"angle": "O5-C6-C8", "value_degrees": 110.1}
{"angle": "O7-C6-C8", "value_degrees": 123.1}
{"angle": "C6-C8-N9", "value_degrees": 124.8}
{"angle": "C6-C8-N12", "value_degrees": 122.5}
{"angle": "N9-C8-N12", "value_degrees": 112.7}
{"angle": "C8-N9-N10", "value_degrees": 106.0}

**CP(C)[C@H](OC(F)(F)F)N1CCSC1**

{"bond": "C1-P2", "length_angstrom": 1.835}
{"bond": "P2-C3", "length_angstrom": 1.832}
{"bond": "P2-C4", "length_angstrom": 1.867}
{"bond": "C4-O5", "length_angstrom": 1.483}
{"bond": "O5-C6", "length_angstrom": 1.335}
{"bond": "C6-F7", "length_angstrom": 1.344}
{"bond": "C6-F8", "length_angstrom": 1.322}
{"bond": "C6-F9", "length_angstrom": 1.339}
{"bond": "C4-N10", "length_angstrom": 1.417}
{"bond": "N10-C11", "length_angstrom": 1.461}
{"bond": "C11-C12", "length_angstrom": 1.532}
{"bond": "C12-S13", "length_angstrom": 1.816}
{"bond": "S13-C14", "length_angstrom": 1.848}
{"bond": "C14-N10", "length_angstrom": 1.446}

{"angle": "C1-P2-C3", "value_degrees": 99.4}
{"angle": "C1-P2-C4", "value_degrees": 97.0}
{"angle": "C3-P2-C4", "value_degrees": 99.5}
{"angle": "P2-C4-O5", "value_degrees": 106.2}
{"angle": "P2-C4-N10", "value_degrees": 110.4}
{"angle": "O5-C4-N10", "value_degrees": 113.3}
{"angle": "C4-O5-C6", "value_degrees": 116.8}
{"angle": "O5-C6-F7", "value_degrees": 112.5}
{"angle": "O5-C6-F8", "value_degrees": 108.7}
{"angle": "O5-C6-F9", "value_degrees": 113.5}
{"angle": "F7-C6-F8", "value_degrees": 107.9}
{"angle": "F7-C6-F9", "value_degrees": 105.7}
{"angle": "F8-C6-F9", "value_degrees": 108.3}
{"angle": "C4-N10-C11", "value_degrees": 117.4}

**CP(C)[C@H](OCN)[C@H]1CC[C@H](CCO)[C@](CO)(C(F)F)S[C@@H]1CN**

{"bond": "C1-P2", "length_angstrom": 1.835}
{"bond": "P2-C3", "length_angstrom": 1.843}
{"bond": "P2-C4", "length_angstrom": 1.868}
{"bond": "C4-O5", "length_angstrom": 1.422}
{"bond": "O5-C6", "length_angstrom": 1.429}
{"bond": "C6-N7", "length_angstrom": 1.430}
{"bond": "C4-C8", "length_angstrom": 1.541}
{"bond": "C8-C9", "length_angstrom": 1.539}
{"bond": "C9-C10", "length_angstrom": 1.536}
{"bond": "C10-C11", "length_angstrom": 1.540}
{"bond": "C11-C12", "length_angstrom": 1.535}
{"bond": "C12-C13", "length_angstrom": 1.525}
{"bond": "C13-O14", "length_angstrom": 1.420}
{"bond": "C11-C15", "length_angstrom": 1.551}
{"bond": "C15-C16", "length_angstrom": 1.548}
{"bond": "C16-O17", "length_angstrom": 1.408}
{"bond": "C15-C18", "length_angstrom": 1.529}
{"bond": "C18-F19", "length_angstrom": 1.360}
{"bond": "C18-F20", "length_angstrom": 1.366}
{"bond": "C15-S21", "length_angstrom": 1.826}
{"bond": "S21-C22", "length_angstrom": 1.823}
{"bond": "C22-C23", "length_angstrom": 1.536}
{"bond": "C23-N24", "length_angstrom": 1.454}
{"bond": "C22-C8", "length_angstrom": 1.532}

{"angle": "C1-P2-C3", "value_degrees": 98.1}
{"angle": "C1-P2-C4", "value_degrees": 98.9}
{"angle": "C3-P2-C4", "value_degrees": 98.3}
{"angle": "P2-C4-O5", "value_degrees": 107.4}
{"angle": "P2-C4-C8", "value_degrees": 110.6}
{"angle": "O5-C4-C8", "value_degrees": 111.8}
{"angle": "C4-O5-C6", "value_degrees": 115.5}
{"angle": "O5-C6-N7", "value_degrees": 116.4}
{"angle": "C4-C8-C9", "value_degrees": 111.3}
{"angle": "C4-C8-C22", "value_degrees": 112.1}
{"angle": "C9-C8-C22", "value_degrees": 113.6}
{"angle": "C8-C9-C10", "value_degrees": 117.0}
{"angle": "C9-C10-C11", "value_degrees": 117.2}
{"angle": "C10-C11-C12", "value_degrees": 112.5}

**CP(C)[C@H](Oc1cnncn1)c1ccccc1**

{"bond": "C1-P2", "length_angstrom": 1.834}
{"bond": "P2-C3", "length_angstrom": 1.835}
{"bond": "P2-C4", "length_angstrom": 1.859}
{"bond": "C4-O5", "length_angstrom": 1.444}
{"bond": "O5-C6", "length_angstrom": 1.335}
{"bond": "C6:C7", "length_angstrom": 1.411}
{"bond": "C7:N8", "length_angstrom": 1.313}
{"bond": "N8:N9", "length_angstrom": 1.348}
{"bond": "N9:C10", "length_angstrom": 1.318}
{"bond": "C10:N11", "length_angstrom": 1.347}
{"bond": "C4-C12", "length_angstrom": 1.505}
{"bond": "C12:C13", "length_angstrom": 1.394}
{"bond": "C13:C14", "length_angstrom": 1.388}
{"bond": "C14:C15", "length_angstrom": 1.392}
{"bond": "C15:C16", "length_angstrom": 1.389}
{"bond": "C16:C17", "length_angstrom": 1.392}
{"bond": "N11:C6", "length_angstrom": 1.309}
{"bond": "C17:C12", "length_angstrom": 1.392}

{"angle": "C1-P2-C3", "value_degrees": 99.8}
{"angle": "C1-P2-C4", "value_degrees": 100.1}
{"angle": "C3-P2-C4", "value_degrees": 99.2}
{"angle": "P2-C4-O5", "value_degrees": 109.9}
{"angle": "P2-C4-C12", "value_degrees": 110.8}
{"angle": "O5-C4-C12", "value_degrees": 111.3}
{"angle": "C4-O5-C6", "value_degrees": 116.9}
{"angle": "O5-C6-C7", "value_degrees": 117.1}
{"angle": "O5-C6-N11", "value_degrees": 121.9}
{"angle": "C7-C6-N11", "value_degrees": 121.0}
{"angle": "C6-C7-N8", "value_degrees": 121.2}
{"angle": "C7-N8-N9", "value_degrees": 118.7}
{"angle": "N8-N9-C10", "value_degrees": 117.4}
{"angle": "N9-C10-N11", "value_degrees": 127.7}

**CP(C)[C@H](c1nn[nH]n1)[C@H](n1cnc(C(F)(F)F)n1)C(F)(F)F**

{"bond": "C1-P2", "length_angstrom": 1.832}
{"bond": "P2-C3", "length_angstrom": 1.833}
{"bond": "P2-C4", "length_angstrom": 1.891}
{"bond": "C4-C5", "length_angstrom": 1.484}
{"bond": "C5:N6", "length_angstrom": 1.356}
{"bond": "N6:N7", "length_angstrom": 1.308}
{"bond": "N7:N8", "length_angstrom": 1.316}
{"bond": "N8:N9", "length_angstrom": 1.324}
{"bond": "C4-C10", "length_angstrom": 1.537}
{"bond": "C10-N11", "length_angstrom": 1.449}
{"bond": "N11:C12", "length_angstrom": 1.350}
{"bond": "C12:N13", "length_angstrom": 1.315}
{"bond": "N13:C14", "length_angstrom": 1.354}
{"bond": "C14-C15", "length_angstrom": 1.498}
{"bond": "C15-F16", "length_angstrom": 1.334}
{"bond": "C15-F17", "length_angstrom": 1.333}
{"bond": "C15-F18", "length_angstrom": 1.329}
{"bond": "C14:N19", "length_angstrom": 1.317}
{"bond": "C10-C20", "length_angstrom": 1.528}
{"bond": "C20-F21", "length_angstrom": 1.340}
{"bond": "C20-F22", "length_angstrom": 1.330}
{"bond": "C20-F23", "length_angstrom": 1.330}
{"bond": "N9:C5", "length_angstrom": 1.328}
{"bond": "N19:N11", "length_angstrom": 1.352}

{"angle": "C1-P2-C3", "value_degrees": 100.2}
{"angle": "C1-P2-C4", "value_degrees": 101.3}
{"angle": "C3-P2-C4", "value_degrees": 99.0}
{"angle": "P2-C4-C5", "value_degrees": 113.8}
{"angle": "P2-C4-C10", "value_degrees": 110.8}
{"angle": "C5-C4-C10", "value_degrees": 111.0}
{"angle": "C4-C5-N6", "value_degrees": 123.1}
{"angle": "C4-C5-N9", "value_degrees": 124.7}
{"angle": "N6-C5-N9", "value_degrees": 112.2}
{"angle": "C5-N6-N7", "value_degrees": 106.3}
{"angle": "N6-N7-N8", "value_degrees": 105.6}
{"angle": "N7-N8-N9", "value_degrees": 115.0}
{"angle": "N8-N9-C5", "value_degrees": 100.9}
{"angle": "C4-C10-N11", "value_degrees": 112.7}